Bond lengths and angles, calculated (isolated molecules, atoms numbered as in the SMILES, hydrogens last):

**NCc1cc(CO)cc(N)n1**

| bond | length (Å) |
| --- | --- |
| N1-C2 | 1.459 |
| C2-C3 | 1.509 |
| C3:C4 | 1.385 |
| C4:C5 | 1.398 |
| C5-C6 | 1.506 |
| C6-O7 | 1.415 |
| C5:C8 | 1.381 |
| C8:C9 | 1.404 |
| C9-N10 | 1.381 |
| C9:N11 | 1.329 |
| N11:C3 | 1.343 |
| N1-H12 | 1.013 |
| N1-H13 | 1.013 |
| C2-H14 | 1.091 |
| C2-H15 | 1.089 |
| C4-H16 | 1.080 |
| C6-H17 | 1.090 |
| C6-H18 | 1.093 |
| O7-H19 | 0.959 |
| C8-H20 | 1.082 |
| N10-H21 | 1.006 |
| N10-H22 | 1.004 |

| angle | value (degrees) |
| --- | --- |
| N1-C2-C3 | 114.5 |
| C2-C3-C4 | 122.0 |
| C2-C3-N11 | 115.0 |
| C4-C3-N11 | 123.0 |
| C3-C4-C5 | 118.7 |
| C4-C5-C6 | 120.9 |
| C4-C5-C8 | 118.6 |
| C6-C5-C8 | 120.5 |
| C5-C6-O7 | 113.4 |
| C5-C8-C9 | 118.7 |
| C8-C9-N10 | 120.7 |
| C8-C9-N11 | 122.9 |
| N10-C9-N11 | 116.4 |
| C9-N11-C3 | 118.2 |

**NCc1cc(CO)nc(C(F)(F)F)c1**

| bond | length (Å) |
| --- | --- |
| N1-C2 | 1.455 |
| C2-C3 | 1.507 |
| C3:C4 | 1.382 |
| C4:C5 | 1.399 |
| C5-C6 | 1.509 |
| C6-O7 | 1.400 |
| C5:N8 | 1.325 |
| N8:C9 | 1.337 |
| C9-C10 | 1.509 |
| C10-F11 | 1.333 |
| C10-F12 | 1.334 |
| C10-F13 | 1.338 |
| C9:C14 | 1.378 |
| C14:C3 | 1.401 |
| N1-H15 | 1.012 |
| N1-H16 | 1.010 |
| C2-H17 | 1.092 |
| C2-H18 | 1.095 |
| C4-H19 | 1.081 |
| C6-H20 | 1.094 |
| C6-H21 | 1.094 |
| O7-H22 | 0.967 |
| C14-H23 | 1.080 |

| angle | value (degrees) |
| --- | --- |
| N1-C2-C3 | 112.1 |
| C2-C3-C4 | 122.3 |
| C2-C3-C14 | 119.7 |
| C4-C3-C14 | 117.9 |
| C3-C4-C5 | 119.3 |
| C4-C5-C6 | 121.1 |
| C4-C5-N8 | 122.8 |
| C6-C5-N8 | 116.1 |
| C5-C6-O7 | 112.5 |
| C5-N8-C9 | 117.5 |
| N8-C9-C10 | 114.3 |
| N8-C9-C14 | 124.1 |
| C10-C9-C14 | 121.5 |
| C9-C10-F11 | 111.5 |

**NCc1cc(Cl)cc(C(N)=O)n1**

| bond | length (Å) |
| --- | --- |
| N1-C2 | 1.456 |
| C2-C3 | 1.508 |
| C3:C4 | 1.392 |
| C4:C5 | 1.387 |
| C5-Cl6 | 1.725 |
| C5:C7 | 1.385 |
| C7:C8 | 1.388 |
| C8-C9 | 1.507 |
| C9-N10 | 1.348 |
| C9=O11 | 1.218 |
| C8:N12 | 1.335 |
| N12:C3 | 1.336 |
| N1-H13 | 1.009 |
| N1-H14 | 1.011 |
| C2-H15 | 1.091 |
| C2-H16 | 1.093 |
| C4-H17 | 1.078 |
| C7-H18 | 1.079 |
| N10-H19 | 1.002 |
| N10-H20 | 1.004 |

| angle | value (degrees) |
| --- | --- |
| N1-C2-C3 | 112.1 |
| C2-C3-C4 | 121.6 |
| C2-C3-N12 | 115.7 |
| C4-C3-N12 | 122.6 |
| C3-C4-C5 | 118.0 |
| C4-C5-Cl6 | 119.7 |
| C4-C5-C7 | 120.4 |
| Cl6-C5-C7 | 119.9 |
| C5-C7-C8 | 116.9 |
| C7-C8-C9 | 118.3 |
| C7-C8-N12 | 124.1 |
| C9-C8-N12 | 117.6 |
| C8-C9-N10 | 114.0 |
| C8-C9-O11 | 121.4 |

**Nc1cc([N+](=O)[O-])cc(S)n1**

| bond | length (Å) |
| --- | --- |
| N1-C2 | 1.370 |
| C2:C3 | 1.402 |
| C3:C4 | 1.376 |
| C4-N5 | 1.475 |
| N5=O6 | 1.220 |
| N5-O7 | 1.221 |
| C4:C8 | 1.383 |
| C8:C9 | 1.393 |
| C9-S10 | 1.758 |
| C9:N11 | 1.333 |
| N11:C2 | 1.336 |
| N1-H12 | 1.005 |
| N1-H13 | 1.003 |
| C3-H14 | 1.078 |
| C8-H15 | 1.077 |
| S10-H16 | 1.337 |

| angle | value (degrees) |
| --- | --- |
| N1-C2-C3 | 120.8 |
| N1-C2-N11 | 116.2 |
| C3-C2-N11 | 123.0 |
| C2-C3-C4 | 116.3 |
| C3-C4-N5 | 118.5 |
| C3-C4-C8 | 122.8 |
| N5-C4-C8 | 118.7 |
| C4-N5-O6 | 117.4 |
| C4-N5-O7 | 117.4 |
| O6-N5-O7 | 125.2 |
| C4-C8-C9 | 115.6 |
| C8-C9-S10 | 118.2 |
| C8-C9-N11 | 124.0 |
| S10-C9-N11 | 117.8 |

**O=C(O)c1cc([N+](=O)[O-])cc(S)n1**

| bond | length (Å) |
| --- | --- |
| O1=C2 | 1.198 |
| C2-O3 | 1.333 |
| C2-C4 | 1.506 |
| C4:C5 | 1.385 |
| C5:C6 | 1.384 |
| C6-N7 | 1.476 |
| N7=O8 | 1.218 |
| N7-O9 | 1.220 |
| C6:C10 | 1.377 |
| C10:C11 | 1.400 |
| C11-S12 | 1.753 |
| C11:N13 | 1.331 |
| N13:C4 | 1.338 |
| O3-H14 | 0.971 |
| C5-H15 | 1.077 |
| C10-H16 | 1.079 |
| S12-H17 | 1.337 |

| angle | value (degrees) |
| --- | --- |
| O1-C2-O3 | 123.4 |
| O1-C2-C4 | 122.4 |
| O3-C2-C4 | 114.2 |
| C2-C4-C5 | 119.7 |
| C2-C4-N13 | 116.0 |
| C5-C4-N13 | 124.3 |
| C4-C5-C6 | 115.7 |
| C5-C6-N7 | 119.3 |
| C5-C6-C10 | 122.1 |
| N7-C6-C10 | 118.7 |
| C6-N7-O8 | 117.0 |
| C6-N7-O9 | 117.2 |
| O8-N7-O9 | 125.8 |
| C6-C10-C11 | 117.1 |

**O=Cc1cc(CO)nc(Cc2ccccc2)c1**

| bond | length (Å) |
| --- | --- |
| O1=C2 | 1.207 |
| C2-C3 | 1.485 |
| C3:C4 | 1.385 |
| C4:C5 | 1.394 |
| C5-C6 | 1.510 |
| C6-O7 | 1.401 |
| C5:N8 | 1.329 |
| N8:C9 | 1.345 |
| C9-C10 | 1.505 |
| C10-C11 | 1.511 |
| C11:C12 | 1.395 |
| C12:C13 | 1.389 |
| C13:C14 | 1.392 |
| C14:C15 | 1.390 |
| C15:C16 | 1.391 |
| C9:C17 | 1.387 |
| C17:C3 | 1.393 |
| C16:C11 | 1.393 |
| C2-H18 | 1.104 |
| C4-H19 | 1.083 |
| C6-H20 | 1.094 |
| C6-H21 | 1.094 |
| O7-H22 | 0.968 |
| C10-H23 | 1.090 |
| C10-H24 | 1.089 |
| C12-H25 | 1.082 |
| C13-H26 | 1.081 |
| C14-H27 | 1.081 |
| C15-H28 | 1.081 |
| C16-H29 | 1.083 |
| C17-H30 | 1.081 |

| angle | value (degrees) |
| --- | --- |
| O1-C2-C3 | 123.7 |
| C2-C3-C4 | 119.9 |
| C2-C3-C17 | 120.8 |
| C4-C3-C17 | 119.3 |
| C3-C4-C5 | 118.3 |
| C4-C5-C6 | 121.6 |
| C4-C5-N8 | 122.4 |
| C6-C5-N8 | 116.0 |
| C5-C6-O7 | 112.1 |
| C5-N8-C9 | 119.5 |
| N8-C9-C10 | 116.6 |
| N8-C9-C17 | 121.8 |
| C10-C9-C17 | 121.6 |
| C9-C10-C11 | 110.8 |